## Bond dissociation enthalpies, calculated (isolated molecules, 298.15 K, machine-learned potential, ±0.019 eV)

### CCC(=O)NC

| bond | radicals formed | bond dissociation enthalpy (eV) |
| --- | --- | --- |
| N-H | CCC(=O)[N]C + [H] (hydrogen atom) | 4.623 |
| C-H | [CH2]CC(=O)NC + [H] (hydrogen atom) | 4.388 |
| C-N | CC[C]=O + C[NH] | 4.150 |
| C-N | CCC([NH])=O + [CH3] (methyl radical) | 4.071 |
| C-H | [CH2]NC(=O)CC + [H] (hydrogen atom) | 4.057 |
| C-H | C[CH]C(=O)NC + [H] (hydrogen atom) | 4.049 |
| C-C | [CH2]C (ethyl radical) + CN[C]=O | 3.771 |
| C-C | [CH3] (methyl radical) + [CH2]C(=O)NC | 3.737 |

### CCC(=O)NCBr

| bond | radicals formed | bond dissociation enthalpy (eV) |
| --- | --- | --- |
| N-H | CCC(=O)[N]CBr + [H] (hydrogen atom) | 4.687 |
| C-H | [CH2]CC(=O)NCBr + [H] (hydrogen atom) | 4.415 |
| C-N | CC[C]=O + [NH]CBr | 4.177 |
| C-H | CCC(=O)N[CH]Br + [H] (hydrogen atom) | 4.167 |
| C-N | CCC([NH])=O + [CH2]Br | 4.151 |
| C-H | C[CH]C(=O)NCBr + [H] (hydrogen atom) | 4.043 |
| C-C | [CH2]C (ethyl radical) + O=[C]NCBr | 3.869 |
| C-C | [CH3] (methyl radical) + [CH2]C(=O)NCBr | 3.751 |
| C-Br | [CH2]NC(=O)CC + [Br] (bromine atom) | 2.817 |

### CCC(=O)NCC(=O)O

| bond | radicals formed | bond dissociation enthalpy (eV) |
| --- | --- | --- |
| O-H | CCC(=O)NCC([O])=O + [H] (hydrogen atom) | 4.828 |
| C-O | CCC(=O)NC[C]=O + [OH] (hydroxyl radical) | 4.786 |
| N-H | CCC(=O)[N]CC(=O)O + [H] (hydrogen atom) | 4.703 |
| C-H | [CH2]CC(=O)NCC(=O)O + [H] (hydrogen atom) | 4.413 |
| C-N | CC[C]=O + [NH]CC(=O)O | 4.188 |
| C-H | C[CH]C(=O)NCC(=O)O + [H] (hydrogen atom) | 4.053 |
| C-N | CCC([NH])=O + [CH2]C(=O)O | 3.972 |
| C-C | [CH2]C (ethyl radical) + O=[C]NCC(=O)O | 3.827 |
| C-C | [CH2]NC(=O)CC + O=[C]O | 3.748 |
| C-C | [CH3] (methyl radical) + [CH2]C(=O)NCC(=O)O | 3.747 |
| C-H | CCC(=O)N[CH]C(=O)O + [H] (hydrogen atom) | 3.621 |